**Bonds broken and formed (computed, isolated molecules, 298.15 K, bond dissociation enthalpies in kJ/mol, ±3 kJ/mol)**

COC(=O)c1cccc2ccc(CN)cc12 + CCl (chloromethane) → CCc1ccc2cccc(C(=O)OC)c2c1 + NCl
Broken: C-N in COC(=O)c1cccc2ccc(CN)cc12 303.4, C-Cl in CCl (chloromethane) 349.7
Formed: C-C in CCc1ccc2cccc(C(=O)OC)c2c1 320.5, N-Cl in NCl 256.4
ΔH = 653.1 - 576.9 = 76.2 kJ/mol

COC(=O)c1cccc2ccc(F)cc12 + C (methane) → CF (fluoromethane) + COC(=O)c1cccc2ccccc12 (1-methoxycarbonylnaphthalene)
Broken: F-C in COC(=O)c1cccc2ccc(F)cc12 529.8, C-H in C (methane) 438.0
Formed: F-C in CF (fluoromethane) 461.5, C-H in COC(=O)c1cccc2ccccc12 (1-methoxycarbonylnaphthalene) 470.8
ΔH = 967.8 - 932.3 = 35.5 kJ/mol

COC(=O)c1cccc2ccc(N(C)C)cc12 + C (methane) → COC(C)=O (methyl acetate) + CN(C)c1ccc2ccccc2c1
Broken: C-C in COC(=O)c1cccc2ccc(N(C)C)cc12 444.4, C-H in C (methane) 438.0
Formed: C-C in COC(C)=O (methyl acetate) 395.3, C-H in CN(C)c1ccc2ccccc2c1 471.4
ΔH = 882.4 - 866.7 = 15.7 kJ/mol

COC(=O)c1cccc2ccc(N)cc12 + F (hydrogen fluoride) → NF + COC(=O)c1cccc2ccccc12 (1-methoxycarbonylnaphthalene)
Broken: N-C in COC(=O)c1cccc2ccc(N)cc12 439.8, F-H in F (hydrogen fluoride) 570.3
Formed: N-F in NF 291.8, C-H in COC(=O)c1cccc2ccccc12 (1-methoxycarbonylnaphthalene) 470.8
ΔH = 1010.1 - 762.6 = 247.5 kJ/mol

COc1ccc2cccc(C3CC3)c2c1 + ClCl (chlorine) → COc1ccc2cccc(C3(Cl)CC3)c2c1 + Cl (hydrogen chloride)
Broken: C-H in COc1ccc2cccc(C3CC3)c2c1 399.4, Cl-Cl in ClCl (chlorine) 242.0
Formed: C-Cl in COc1ccc2cccc(C3(Cl)CC3)c2c1 333.9, H-Cl in Cl (hydrogen chloride) 431.1
ΔH = 641.4 - 765.0 = -123.6 kJ/mol